Computed geometry of C#C[C@H]1[C@H](O)C[C@]2(S(=O)(=O)NC3NCCCN3)CCC[C@H]12, C14H23N3O3S (isolated molecules, Å, at the energy minimum):

44
C#C[C@H]1[C@H](O)C[C@]2(S(=O)(=O)NC3NCCCN3)CCC[C@H]12
C 1.969 0.903 -3.002
O 2.876 0.949 0.212
N 1.036 -0.529 0.993
C 0.409 -0.776 2.291
C -0.636 -1.674 -2.389
O -1.615 1.812 -2.955
O 0.973 1.909 1.495
C -1.667 -1.923 3.844
H -2.394 0.116 -2.068
C -0.316 -2.603 3.651
H -0.894 -0.026 4.486
H -0.293 -0.174 -3.799
H -1.395 1.991 -0.448
N -0.897 -0.147 2.357
C -1.506 -0.422 3.662
N 0.323 -2.213 2.392
H -2.050 1.556 -3.771
C -0.915 1.080 -0.801
H -0.768 0.854 2.259
H 0.359 -2.323 4.463
H -2.067 -2.141 4.835
H 1.797 -1.180 0.845
H 0.238 3.340 -1.508
C -0.892 -2.813 -2.086
C 1.044 2.615 -1.578
H 0.612 2.440 -3.684
H 2.016 0.440 -3.987
C -1.447 0.650 -2.155
H 2.966 0.863 -2.561
H -0.408 -3.688 3.666
H 1.891 2.998 -1.008
C -0.339 -0.280 -2.713
C 1.473 2.346 -3.026
H 1.476 -0.687 -1.608
H -0.260 -2.520 1.618
H -1.113 -3.821 -1.837
H -1.111 0.281 -0.085
H 1.056 -0.431 3.112
S 1.478 0.982 0.523
C 0.593 1.243 -1.005
H -2.471 0.080 3.698
C 1.002 0.179 -2.065
H -2.374 -2.300 3.102
H 2.237 3.045 -3.362

Rotational constants (GHz): 0.474, 0.217, 0.189